Calculated effects of one substituent (gas phase, 298.15 K, ±3 kJ/mol):

Addition of hydrogen cyanide to the carbonyl group with C#N

substituent: molecule | product | reaction enthalpy (kJ/mol)
H: COC(=O)C=O | COC(=O)C(O)C#N | -73.4
methoxycarbonyl: COC(=O)C(=O)C(=O)OC | COC(=O)C(O)(C#N)C(=O)OC | -72.4
2-hydroxyethyl: COC(=O)C(=O)CCO | COC(=O)C(O)(C#N)CCO | -60.3
cyclopropyl: COC(=O)C(=O)C1CC1 | COC(=O)C(O)(C#N)C1CC1 | -50.9
4-chlorophenyl: COC(=O)C(=O)c1ccc(Cl)cc1 | COC(=O)C(O)(C#N)c1ccc(Cl)cc1 | -50.6
4-methylphenyl: COC(=O)C(=O)c1ccc(C)cc1 | COC(=O)C(O)(C#N)c1ccc(C)cc1 | -49.7
propynyl: CC#CC(=O)C(=O)OC | CC#CC(O)(C#N)C(=O)OC | -44.2

Bond dissociation enthalpy

substituent: molecule | product | bond dissociation enthalpy (kJ/mol)
H: CP(C)CNC(=O)CN | CP(C)CNC(=O)C[NH] + [H] | 416.9
4-methylphenyl: Cc1ccc(C(N)C(=O)NCP(C)C)cc1 | Cc1ccc(C([NH])C(=O)NCP(C)C)cc1 + [H] | 420.9
methoxymethyl: COCC(N)C(=O)NCP(C)C | COCC([NH])C(=O)NCP(C)C + [H] | 423.1
aminomethyl: CP(C)CNC(=O)C(N)CN | CP(C)CNC(=O)C([NH])CN + [H] | 426.0
4-chlorophenyl: CP(C)CNC(=O)C(N)c1ccc(Cl)cc1 | CP(C)CNC(=O)C([NH])c1ccc(Cl)cc1 + [H] | 427.8
trifluoromethyl: CP(C)CNC(=O)C(N)C(F)(F)F | CP(C)CNC(=O)C([NH])C(F)(F)F + [H] | 428.8

tert-butyl: C#Cc1cnc(C(C)(C)C)cn1 | C#Cc1[c]nc(C(C)(C)C)cn1 + [H] | 448.8
dimethylamino: C#Cc1cnc(N(C)C)cn1 | C#Cc1[c]nc(N(C)C)cn1 + [H] | 449.6
vinyl: C#Cc1cnc(C=C)cn1 | C#Cc1[c]nc(C=C)cn1 + [H] | 450.2
ethyl: C#Cc1cnc(CC)cn1 | C#Cc1[c]nc(CC)cn1 + [H] | 450.6
cyclopropyl: C#Cc1cnc(C2CC2)cn1 | C#Cc1[c]nc(C2CC2)cn1 + [H] | 451.0
benzyl: C#Cc1cnc(Cc2ccccc2)cn1 | C#Cc1[c]nc(Cc2ccccc2)cn1 + [H] | 451.5
ethynyl: C#Cc1cnc(C#C)cn1 | C#Cc1[c]nc(C#C)cn1 + [H] | 452.3
H: C#Cc1cnccn1 | C#Cc1[c]nccn1 + [H] | 452.5
acetyl: C#Cc1cnc(C(C)=O)cn1 | C#Cc1[c]nc(C(C)=O)cn1 + [H] | 453.8
methylthio: C#Cc1cnc(SC)cn1 | C#Cc1[c]nc(SC)cn1 + [H] | 453.9
acetamido: C#Cc1cnc(NC(C)=O)cn1 | C#Cc1[c]nc(NC(C)=O)cn1 + [H] | 454.7
mercapto: C#Cc1cnc(S)cn1 | C#Cc1[c]nc(S)cn1 + [H] | 454.8
carbamoyl: C#Cc1cnc(C(N)=O)cn1 | C#Cc1[c]nc(C(N)=O)cn1 + [H] | 455.6
cyano: C#Cc1cnc(C#N)cn1 | C#Cc1[c]nc(C#N)cn1 + [H] | 456.2
acetoxy: C#Cc1cnc(OC(C)=O)cn1 | C#Cc1[c]nc(OC(C)=O)cn1 + [H] | 456.4
chloro: C#Cc1cnc(Cl)cn1 | C#Cc1[c]nc(Cl)cn1 + [H] | 456.5
hydroxy: C#Cc1cnc(O)cn1 | C#Cc1[c]nc(O)cn1 + [H] | 457.7
fluoro: C#Cc1cnc(F)cn1 | C#Cc1[c]nc(F)cn1 + [H] | 458.6
nitro: C#Cc1cnc([N+](=O)[O-])cn1 | C#Cc1[c]nc([N+](=O)[O-])cn1 + [H] | 459.2
carboxy: C#Cc1cnc(C(=O)O)cn1 | C#Cc1[c]nc(C(=O)O)cn1 + [H] | 459.5